**Reaction enthalpies from bond strengths, computed (gas phase, 298.15 K, bond dissociation enthalpies in kJ/mol, machine-learned potential, ±2 kJ/mol)**

CS(=O)(=O)CP + CCl → CP + CS(=O)(=O)CCl; broken P-C in CS(=O)(=O)CP 311.3, C-Cl in CCl 349.7; formed P-C in CP 299.9, C-Cl in CS(=O)(=O)CCl 344.8; ΔH 661.0 - 644.7 = 16.3 kJ/mol

CS(=O)(=O)CPCCO + O → CS(=O)(=O)CPCO + CO; broken C-C in CS(=O)(=O)CPCCO 364.0, O-H in O 496.4; formed C-O in CS(=O)(=O)CPCO 380.4, C-H in CO 401.6; ΔH 860.4 - 782.0 = 78.4 kJ/mol